## Calculated isomers (gas phase, 298.15 K)

### C5H9NO2 (±0.18 kcal/mol)

{"isomer": "CN(C)[C@H]1O[C@H]1C=O", "delta_h_relative_to_the_lowest_isomer_listed_kcal_per_mol": 0.4}
{"isomer": "CN(C)[C@H]1O[C@@H]1C=O", "delta_h_relative_to_the_lowest_isomer_listed_kcal_per_mol": 0.0}

### C11H15N (±0.2 kcal/mol)

{"isomer": "CC[C@H]1C[N@]1Cc1ccccc1", "delta_h_relative_to_the_lowest_isomer_listed_kcal_per_mol": 0.0}
{"isomer": "CC[C@H]1C[N@@]1Cc1ccccc1", "delta_h_relative_to_the_lowest_isomer_listed_kcal_per_mol": 0.0}

### C11H18N2O5S (±0.8 kcal/mol)

{"isomer": "CC(=O)NC(=O)[C@H]1CCCCS[C@H](NO)[C@@]1(O)C=O", "delta_h_relative_to_the_lowest_isomer_listed_kcal_per_mol": 11.4}
{"isomer": "CN[C@H](C(C)(C)c1ocnc1C(=O)OC)S(C)(=O)=O", "delta_h_relative_to_the_lowest_isomer_listed_kcal_per_mol": 0.0}